# Conformers, calculated (isolated molecules, atoms numbered as in the SMILES, hydrogens last, from a machine-learned potential, ±0.4 kJ/mol)

## CC(=O)c1ccc(/C=N/O)c(C(=O)O)c1N

| conformer | shape | relative energy (kJ/mol) |
| --- | --- | --- |
| 1 | C1-C2-C4-C5 -1°; C6-C7-C8-N9 32°; C8-N9-O10-H23 -178°; C7-C11-C12-O13 -161°; C11-C12-O14-H24 179°; hydrogen bond N16-H···O3 1.83 Å; hydrogen bond N16-H···O13 1.87 Å | 0.0 |
| 2 | C1-C2-C4-C5 1°; C6-C7-C8-N9 -22°; C8-N9-O10-H23 178°; C7-C11-C12-O13 -31°; C11-C12-O14-H24 179°; hydrogen bond N16-H···O3 1.82 Å | 7.7 |
| 3 | C1-C2-C4-C5 -1°; C6-C7-C8-N9 -142°; C8-N9-O10-H23 -177°; C7-C11-C12-O13 -141°; C11-C12-O14-H24 -180°; hydrogen bond N16-H···O3 1.85 Å; hydrogen bond N16-H···O13 2.00 Å | 8.5 |

## CC(=O)c1ccc(/C=N/O)c(/C(C=O)=C/C(F)F)c1Cl

| conformer | shape | relative energy (kJ/mol) |
| --- | --- | --- |
| 1 | C1-C2-C4-C5 -142°; C6-C7-C8-N9 12°; C8-N9-O10-H27 -180°; C7-C11-C12-C13 -108°; C11-C12-C13-O14 169° | 0.0 |
| 2 | C1-C2-C4-C5 -143°; C6-C7-C8-N9 -11°; C8-N9-O10-H27 179°; C7-C11-C12-C13 111°; C11-C12-C13-O14 -168° | 0.1 |
| 3 | C1-C2-C4-C5 -140°; C6-C7-C8-N9 -12°; C8-N9-O10-H27 179°; C7-C11-C12-C13 106°; C11-C12-C13-O14 -8° | 0.9 |
| 4 | C1-C2-C4-C5 139°; C6-C7-C8-N9 168°; C8-N9-O10-H27 -179°; C7-C11-C12-C13 75°; C11-C12-C13-O14 172° | 2.1 |

## CC(=O)c1ccc(/C=N/O)c(/C(C=O)=C\C(F)F)c1Cl

| conformer | shape | relative energy (kJ/mol) |
| --- | --- | --- |
| 1 | C1-C2-C4-C5 142°; C6-C7-C8-N9 7°; C8-N9-O10-H27 -179°; C7-C11-C12-C13 -103°; C11-C12-C13-O14 3° | 0.0 |
| 2 | C1-C2-C4-C5 -144°; C6-C7-C8-N9 -173°; C8-N9-O10-H27 -179°; C7-C11-C12-C13 -80°; C11-C12-C13-O14 -5° | 4.4 |
| 3 | C1-C2-C4-C5 55°; C6-C7-C8-N9 4°; C8-N9-O10-H27 -180°; C7-C11-C12-C13 -100°; C11-C12-C13-O14 5° | 5.5 |
| 4 | C1-C2-C4-C5 -141°; C6-C7-C8-N9 -3°; C8-N9-O10-H27 179°; C7-C11-C12-C13 -71°; C11-C12-C13-O14 3° | 8.7 |
| 5 | C1-C2-C4-C5 139°; C6-C7-C8-N9 -175°; C8-N9-O10-H27 -179°; C7-C11-C12-C13 -77°; C11-C12-C13-O14 -8° | 9.0 |